**Deprotonation enthalpies of CC(O)c1ccc(C(F)(F)F)cc1, calculated (isolated molecules, 298.15 K, machine-learned potential, ±2 kJ/mol)**

| ion formed | atom | deprotonation enthalpy (kJ/mol) |
| --- | --- | --- |
| CC([O-])c1ccc(C(F)(F)F)cc1 | O | 1512 |